# Computed conformers (isolated molecules, atoms numbered as in the SMILES, hydrogens last, machine-learned potential, ±0.004 eV)

## COc1ccc([C@](C)(O)OC)cc1

{"conformer": "1", "shape": "C1-O2-C3-C4 -1°; C5-C6-C7-C8 107°; C6-C7-O9-H22 174°; C6-C7-O10-C11 60°", "relative_energy_ev": 0.000}
{"conformer": "2", "shape": "C1-O2-C3-C4 0°; C5-C6-C7-C8 -70°; C6-C7-O9-H22 174°; C6-C7-O10-C11 59°", "relative_energy_ev": 0.008}
{"conformer": "3", "shape": "C1-O2-C3-C4 -1°; C5-C6-C7-C8 -105°; C6-C7-O9-H22 -52°; C6-C7-O10-C11 -176°", "relative_energy_ev": 0.034}
{"conformer": "4", "shape": "C1-O2-C3-C4 180°; C5-C6-C7-C8 -102°; C6-C7-O9-H22 -52°; C6-C7-O10-C11 -175°", "relative_energy_ev": 0.039}
{"conformer": "5", "shape": "C1-O2-C3-C4 -1°; C5-C6-C7-C8 -89°; C6-C7-O9-H22 -41°; C6-C7-O10-C11 71°", "relative_energy_ev": 0.067}

## COc1ccc([C@](O)(CC(C)=O)OC)cc1

{"conformer": "1", "shape": "C1-O2-C3-C4 180°; C5-C6-C7-O8 -166°; C6-C7-O8-H22 -161°; C6-C7-C9-C10 -176°; C7-C9-C10-C11 121°; hydrogen bond O8-H···O12 1.92 Å", "relative_energy_ev": 0.000}
{"conformer": "2", "shape": "C1-O2-C3-C4 -179°; C5-C6-C7-O8 20°; C6-C7-O8-H22 -161°; C6-C7-C9-C10 -178°; C7-C9-C10-C11 124°; hydrogen bond O8-H···O12 1.90 Å", "relative_energy_ev": 0.011}
{"conformer": "3", "shape": "C1-O2-C3-C4 0°; C5-C6-C7-O8 -165°; C6-C7-O8-H22 -96°; C6-C7-C9-C10 62°; C7-C9-C10-C11 -117°; hydrogen bond O8-H···O12 1.93 Å", "relative_energy_ev": 0.113}
{"conformer": "4", "shape": "C1-O2-C3-C4 0°; C5-C6-C7-O8 -169°; C6-C7-O8-H22 -93°; C6-C7-C9-C10 62°; C7-C9-C10-C11 -123°; hydrogen bond O8-H···O12 1.91 Å", "relative_energy_ev": 0.115}
{"conformer": "5", "shape": "C1-O2-C3-C4 0°; C5-C6-C7-O8 -146°; C6-C7-O8-H22 57°; C6-C7-C9-C10 -59°; C7-C9-C10-C11 101°", "relative_energy_ev": 0.181}

## COc1ccc([C@](O)(CCCO)OC)cc1

{"conformer": "1", "shape": "C1-O2-C3-C4 -179°; C5-C6-C7-O8 -165°; C6-C7-O8-H22 -147°; C6-C7-C9-C10 -161°; C7-C9-C10-C11 -49°; hydrogen bond O8-H···O12 1.85 Å", "relative_energy_ev": 0.000}
{"conformer": "2", "shape": "C1-O2-C3-C4 179°; C5-C6-C7-O8 -169°; C6-C7-O8-H22 -146°; C6-C7-C9-C10 57°; C7-C9-C10-C11 58°; hydrogen bond O8-H···O12 2.07 Å", "relative_energy_ev": 0.002}
{"conformer": "3", "shape": "C1-O2-C3-C4 1°; C5-C6-C7-O8 -162°; C6-C7-O8-H22 57°; C6-C7-C9-C10 52°; C7-C9-C10-C11 62°; hydrogen bond O12-H···O8 2.12 Å", "relative_energy_ev": 0.060}
{"conformer": "4", "shape": "C1-O2-C3-C4 0°; C5-C6-C7-O8 -170°; C6-C7-O8-H22 -176°; C6-C7-C9-C10 58°; C7-C9-C10-C11 175°", "relative_energy_ev": 0.064}
{"conformer": "5", "shape": "C1-O2-C3-C4 0°; C5-C6-C7-O8 29°; C6-C7-O8-H22 -169°; C6-C7-C9-C10 -63°; C7-C9-C10-C11 180°", "relative_energy_ev": 0.083}

## COc1ccc([C@](O)(CO)OC)cc1

{"conformer": "1", "shape": "C1-O2-C3-C4 179°; C5-C6-C7-O8 -165°; C6-C7-O8-H20 -159°; C6-C7-C9-O10 175°; C7-C9-O10-H23 61°; hydrogen bond O8-H···O10 2.18 Å", "relative_energy_ev": 0.000}
{"conformer": "2", "shape": "C1-O2-C3-C4 -179°; C5-C6-C7-O8 20°; C6-C7-O8-H20 -160°; C6-C7-C9-O10 175°; C7-C9-O10-H23 62°; hydrogen bond O8-H···O10 2.18 Å", "relative_energy_ev": 0.007}
{"conformer": "3", "shape": "C1-O2-C3-C4 179°; C5-C6-C7-O8 -165°; C6-C7-O8-H20 -162°; C6-C7-C9-O10 169°; C7-C9-O10-H23 -162°; hydrogen bond O8-H···O10 2.09 Å", "relative_energy_ev": 0.156}
{"conformer": "4", "shape": "C1-O2-C3-C4 179°; C5-C6-C7-O8 17°; C6-C7-O8-H20 -174°; C6-C7-C9-O10 -69°; C7-C9-O10-H23 -53°", "relative_energy_ev": 0.163}
{"conformer": "5", "shape": "C1-O2-C3-C4 1°; C5-C6-C7-O8 38°; C6-C7-O8-H20 55°; C6-C7-C9-O10 -65°; C7-C9-O10-H23 56°", "relative_energy_ev": 0.182}